**Geometry of CC(C)(C)N(O)c1nnns1, C5H10N4OS, computed (gas phase, Å, at the energy minimum)**

Rotational constants (GHz): 1.943, 0.720, 0.598

21
CC(C)(C)N(O)c1nnns1
C 0.42 -0.96 1.86
C 0.41 -0.45 0.42
C 1.54 0.56 0.20
C 0.53 -1.64 -0.52
N -0.92 0.20 0.20
O -1.23 1.12 1.25
C -1.17 0.87 -0.98
N -0.79 0.48 -2.17
N -1.27 1.31 -3.13
N -1.98 2.29 -2.72
S -2.12 2.29 -1.05
H 1.32 -1.56 2.00
H 0.43 -0.15 2.58
H -0.45 -1.59 2.04
H 1.57 0.88 -0.84
H 1.40 1.43 0.84
H 2.49 0.10 0.45
H 1.46 -2.16 -0.30
H -0.30 -2.32 -0.37
H 0.54 -1.33 -1.56
H -1.87 0.64 1.78